Calculated electron affinities of radicals (gas phase, 298.15 K, from a machine-learned potential, ±0.02 eV)

radical: anion | electron affinity (eV)
CC(C)(C)C[N]C(=O)C(N)S: CC(C)(C)C[N-]C(=O)C(N)S | 3.103
CC(C)(C)CNC(=O)[C](N)S: CC(C)(C)CNC(=O)[C-](N)S | 1.277
CC(C)(C)CNC(=O)C(N)[S]: CC(C)(C)CNC(=O)C(N)[S-] | 2.749